Computed geometry (isolated molecules, Å, at the energy minimum)

C(=N/c1ccc2cncnc2c1)/c1ccccn1, C14H10N4

Rotational constants (GHz): 0.845, 0.261, 0.231

28
C14H10N4
C -2.083 1.859 0.193
N -1.930 1.399 -0.985
C -0.979 0.418 -1.300
C -1.453 -0.856 -1.713
C -0.570 -1.833 -2.082
C 0.819 -1.566 -2.084
C 1.801 -2.506 -2.458
N 3.086 -2.235 -2.460
C 3.422 -0.974 -2.075
N 2.621 -0.005 -1.707
C 1.287 -0.288 -1.707
C 0.367 0.705 -1.313
C -1.426 1.468 1.466
C -0.890 0.207 1.726
C -0.328 -0.030 2.972
C -0.310 0.995 3.907
C -0.881 2.215 3.561
N -1.443 2.453 2.377
H -2.786 2.678 0.313
H -2.519 -1.031 -1.722
H -0.924 -2.810 -2.386
H 1.504 -3.505 -2.761
H 4.481 -0.756 -2.078
H 0.736 1.679 -1.023
H -0.918 -0.571 0.979
H 0.090 -0.999 3.206
H 0.124 0.856 4.886
H -0.899 3.034 4.268

C(=N\c1ccc2cncnc2c1)/c1ccccn1, C14H10N4

Rotational constants (GHz): 1.585, 0.160, 0.149

28
C14H10N4
C -0.203 0.330 -1.348
N 0.510 0.716 -0.364
C 0.563 -0.107 0.775
C 1.839 -0.314 1.362
C 1.967 -1.084 2.485
C 0.817 -1.651 3.085
C 0.848 -2.441 4.253
N -0.232 -2.947 4.802
C -1.403 -2.663 4.170
N -1.579 -1.947 3.087
C -0.455 -1.424 2.519
C -0.569 -0.643 1.348
C -0.369 1.157 -2.553
C 0.243 2.405 -2.675
C 0.032 3.130 -3.836
C -0.779 2.585 -4.826
C -1.343 1.334 -4.610
N -1.149 0.621 -3.499
H -0.724 -0.630 -1.365
H 2.697 0.148 0.896
H 2.938 -1.254 2.931
H 1.796 -2.652 4.737
H -2.289 -3.083 4.627
H -1.552 -0.455 0.942
H 0.859 2.772 -1.868
H 0.488 4.100 -3.970
H -0.974 3.116 -5.746
H -1.979 0.881 -5.359

C(=N\c1ccc2scnc2c1)/[C@@H]1CC[C@@H](CCCC2CCC2)OC1, C20H26N2OS

Rotational constants (GHz): 0.845, 0.048, 0.046

50
C20H26N2OS
C 2.610 -0.392 1.860
N 3.722 -0.034 1.356
C 4.875 -0.763 1.722
C 6.026 -0.030 2.067
C 7.199 -0.666 2.424
C 7.224 -2.063 2.405
S 8.524 -3.144 2.759
C 7.466 -4.472 2.393
N 6.259 -4.180 2.036
C 6.091 -2.805 2.035
C 4.904 -2.149 1.693
C 1.318 0.256 1.487
C 0.338 -0.787 0.942
C -0.957 -0.110 0.507
C -0.668 1.045 -0.441
C -1.899 1.840 -0.824
C -2.955 1.028 -1.562
C -4.105 1.889 -2.066
C -5.204 1.073 -2.708
C -6.041 0.130 -1.810
C -7.284 0.512 -2.643
C -6.523 1.772 -3.109
O 0.234 1.964 0.164
C 1.484 1.373 0.468
H 2.554 -1.209 2.590
H 5.970 1.049 2.051
H 8.074 -0.095 2.698
H 7.833 -5.484 2.469
H 4.043 -2.723 1.383
H 0.880 0.685 2.396
H 0.798 -1.282 0.081
H 0.142 -1.557 1.689
H -1.483 0.286 1.380
H -1.613 -0.834 0.023
H -0.196 0.644 -1.351
H -2.327 2.273 0.084
H -1.575 2.676 -1.448
H -2.496 0.507 -2.408
H -3.359 0.254 -0.904
H -3.725 2.628 -2.778
H -4.530 2.452 -1.229
H -4.811 0.512 -3.560
H -6.106 0.535 -0.798
H -5.760 -0.920 -1.755
H -7.433 -0.185 -3.467
H -8.227 0.648 -2.119
H -6.720 2.617 -2.448
H -6.642 2.094 -4.142
H 2.121 2.165 0.853
H 1.949 0.976 -0.441

C(=N/c1ccc[nH]1)/c1cc[nH]c1, C9H9N3

Rotational constants (GHz): 1.980, 0.686, 0.573

21
C9H9N3
C 1.507 -0.578 1.133
N 2.176 -0.207 0.103
C 1.455 0.295 -0.991
C 1.259 1.581 -1.433
C 0.417 1.503 -2.580
C 0.146 0.177 -2.811
N 0.795 -0.550 -1.840
C 0.077 -0.516 1.400
C -0.511 -1.014 2.605
C -1.853 -0.763 2.548
N -2.103 -0.129 1.356
C -0.954 0.030 0.648
H 2.097 -0.990 1.949
H 1.659 2.466 -0.971
H 0.068 2.326 -3.180
H -0.408 -0.308 -3.593
H 0.766 -1.546 -1.729
H 0.011 -1.499 3.412
H -2.646 -0.977 3.241
H -3.004 0.183 1.047
H -0.954 0.515 -0.312